Computed geometry and vibrations (gas phase, Å, at the energy minimum)

C#CCNC(=O)NC[N+](=O)[O-], C5H7N3O3:

Harmonic vibrations (cm^-1): 24, 42, 51, 74, 84, 222, 234, 302, 309, 350, 369, 482, 532, 540, 564, 619, 648, 677, 713, 726, 781, 896, 898, 940, 1041, 1100, 1111, 1234, 1248, 1300, 1307, 1361, 1389, 1411, 1465, 1475, 1524, 1567, 1632, 1790, 2179, 3080, 3125, 3136, 3204, 3463, 3616, 3624
Zero-point energy: 350 kJ/mol
Entropy at 298.15 K (vibrations below 60 cm^-1 counted as 60): 446.2 J/(mol K)
Rotational constants (GHz): 3.522, 0.473, 0.463

18
C5H7N3O3
O 0.348 0.974 0.855
C -1.222 -0.919 1.927
H -2.080 -1.555 2.123
H 0.057 -0.801 -1.697
C 0.521 1.745 -2.535
O -0.331 -1.274 4.046
C -0.181 2.449 -3.216
O 0.815 -2.026 2.362
C 0.063 0.025 0.158
C 1.352 0.852 -1.723
H 1.838 1.415 -0.930
H -1.403 0.095 2.261
N -0.848 -0.948 0.569
N -0.134 -1.448 2.858
H 2.124 0.403 -2.344
H -0.795 3.083 -3.805
N 0.589 -0.206 -1.084
H -0.713 -1.865 0.175

C=CCNC(=O)NCC(=O)O, C6H10N2O3:

Harmonic vibrations (cm^-1): 31, 48, 66, 93, 112, 173, 228, 277, 312, 333, 366, 392, 454, 485, 523, 596, 672, 712, 771, 776, 872, 878, 908, 942, 950, 997, 1027, 1049, 1068, 1174, 1188, 1244, 1288, 1308, 1314, 1321, 1376, 1386, 1453, 1462, 1474, 1480, 1513, 1591, 1694, 1710, 1833, 3072, 3077, 3129, 3143, 3158, 3167, 3239, 3434, 3626, 3648
Zero-point energy: 446 kJ/mol
Entropy at 298.15 K (vibrations below 60 cm^-1 counted as 60): 448.3 J/(mol K)
Rotational constants (GHz): 3.839, 0.438, 0.421

21
C6H10N2O3
H -1.793 2.249 2.230
N -0.530 1.360 0.852
C -2.869 2.138 0.403
H 3.766 -2.324 -0.991
C 1.765 -2.122 -0.370
O -1.159 -0.459 -0.351
N 1.015 0.217 -0.422
H 0.590 -1.165 -1.879
H -2.231 0.601 1.754
C -1.860 1.561 1.394
C 1.422 -0.935 -1.217
H -2.523 0.597 -0.653
H 2.276 -0.643 -1.825
H 1.720 0.630 0.165
H 0.093 2.147 0.839
H 0.968 -2.502 0.259
H 3.180 -3.552 0.258
C 2.967 -2.695 -0.363
C -0.274 0.320 0.005
O -3.442 3.175 0.601
O -3.081 1.403 -0.689

C=CCNC(=O)NCC(F)(F)F, C6H9F3N2O:

Harmonic vibrations (cm^-1): 30, 48, 58, 82, 116, 150, 228, 250, 268, 290, 376, 416, 445, 497, 535, 544, 560, 569, 661, 670, 704, 775, 845, 867, 911, 960, 995, 1017, 1028, 1061, 1154, 1192, 1204, 1211, 1284, 1303, 1320, 1333, 1357, 1409, 1430, 1447, 1467, 1475, 1492, 1577, 1695, 1773, 3017, 3082, 3087, 3151, 3159, 3162, 3249, 3596, 3661
Zero-point energy: 420 kJ/mol
Entropy at 298.15 K (vibrations below 60 cm^-1 counted as 60): 462.0 J/(mol K)
Rotational constants (GHz): 1.464, 0.612, 0.501

21
C6H9F3N2O
F -2.734 0.198 0.278
H 3.068 -0.393 1.215
H -0.215 -1.564 1.290
F -3.549 0.908 -1.591
C -1.282 1.355 -1.190
C -2.454 0.418 -1.006
H 0.169 -3.188 0.491
H 1.520 0.944 2.168
H -1.524 2.303 -0.718
N -0.083 0.840 -0.586
C 1.655 -1.712 0.333
F -2.202 -0.780 -1.563
H 0.178 -0.099 -0.839
H 2.484 0.131 -0.344
H -1.149 1.501 -2.261
O -0.326 2.184 1.246
C 0.232 1.255 0.694
N 1.242 0.547 1.290
C 0.472 -2.179 0.725
C 2.170 -0.323 0.601
H 2.327 -2.347 -0.233

C=CCNC(=O)NCC(N)=O, C6H11N3O2:

Harmonic vibrations (cm^-1): 33, 36, 69, 118, 138, 171, 225, 258, 296, 309, 411, 425, 444, 492, 537, 553, 559, 623, 684, 702, 764, 792, 862, 896, 912, 957, 996, 1024, 1029, 1061, 1139, 1150, 1192, 1267, 1300, 1319, 1352, 1367, 1405, 1415, 1446, 1462, 1476, 1489, 1579, 1628, 1695, 1736, 1766, 3021, 3083, 3090, 3151, 3158, 3163, 3249, 3519, 3601, 3661, 3703
Zero-point energy: 478 kJ/mol
Entropy at 298.15 K (vibrations below 60 cm^-1 counted as 60): 448.3 J/(mol K)
Rotational constants (GHz): 1.698, 0.709, 0.594

22
C6H11N3O2
C -0.286 -1.174 -0.312
H -0.565 -0.349 -2.756
H -1.717 -1.325 2.676
H 0.891 1.836 2.747
C 0.508 0.936 2.291
O 1.377 2.108 -2.484
N 2.004 -0.052 -2.168
H -1.419 1.165 3.077
C -0.353 0.488 -2.093
O 0.217 -2.010 -1.056
C -1.386 -0.669 1.871
H 1.187 0.347 1.689
H -0.305 -2.387 1.257
H -0.713 0.797 -0.042
H 1.701 -0.985 -1.928
H 2.977 0.186 -2.212
C 1.094 0.942 -2.272
H -0.990 1.328 -2.352
N -0.659 0.071 -0.737
C -0.757 0.561 2.469
N -0.516 -1.438 1.009
H -2.289 -0.378 1.325

C=CCNC(=O)NCCO, C6H12N2O2:

Harmonic vibrations (cm^-1): 22, 77, 79, 96, 139, 178, 206, 286, 342, 360, 410, 430, 497, 515, 571, 587, 638, 690, 783, 822, 914, 928, 954, 968, 982, 1027, 1108, 1124, 1141, 1169, 1193, 1268, 1287, 1302, 1315, 1344, 1385, 1392, 1409, 1454, 1467, 1476, 1488, 1493, 1518, 1589, 1690, 1733, 2984, 3027, 3053, 3067, 3092, 3117, 3140, 3167, 3239, 3616, 3647, 3656
Zero-point energy: 494 kJ/mol
Entropy at 298.15 K (vibrations below 60 cm^-1 counted as 60): 436.1 J/(mol K)
Rotational constants (GHz): 2.197, 0.769, 0.632

22
C6H12N2O2
H -2.327 1.816 1.330
N -0.849 -0.114 -1.695
H 3.258 -0.910 1.798
H -0.186 0.393 0.641
H 2.647 0.754 -0.039
H -2.838 -0.917 0.031
H -1.558 1.718 -0.929
H -2.681 0.779 -1.906
C -2.513 0.114 0.104
C -2.655 0.788 1.244
H 1.874 0.977 1.531
H -0.898 -0.360 -2.667
O 1.357 -0.576 -1.913
H -3.112 0.337 2.113
C -1.911 0.705 -1.138
H 1.622 -1.557 1.643
C 2.429 -1.048 1.101
C 1.935 0.321 0.662
C 0.437 -0.147 -1.221
N 0.618 0.326 0.042
O 2.899 -1.844 0.039
H 2.454 -1.553 -0.771